Conformers, calculated (isolated molecules, atoms numbered as in the SMILES, hydrogens last, from a machine-learned potential, ±0.4 kJ/mol)

COC(=O)c1nc(C)cs1

| conformer | shape | ΔE (kJ/mol) |
| --- | --- | --- |
| 1 | C1-O2-C3-O4 0°; O2-C3-C5-N6 0° | 0.0 |
| 2 | C1-O2-C3-O4 0°; O2-C3-C5-N6 -180° | 3.3 |
| 3 | C1-O2-C3-O4 0°; O2-C3-C5-N6 -180° | 7.0 |
| 4 | C1-O2-C3-O4 174°; O2-C3-C5-N6 -7° | 28.0 |

CO[C@H](C)CCC(N)=O

| conformer | shape | ΔE (kJ/mol) |
| --- | --- | --- |
| 1 | C1-O2-C3-C4 -73°; O2-C3-C5-C6 -60°; C3-C5-C6-C7 -69°; C5-C6-C7-N8 154°; C6-C7-N8-H21 175° | 0.0 |
| 2 | C1-O2-C3-C4 -75°; O2-C3-C5-C6 -60°; C3-C5-C6-C7 107°; C5-C6-C7-N8 -59°; C6-C7-N8-H21 175°; hydrogen bond N8-H···O2 1.97 Å | 1.6 |
| 3 | C1-O2-C3-C4 -71°; O2-C3-C5-C6 -59°; C3-C5-C6-C7 -172°; C5-C6-C7-N8 -141°; C6-C7-N8-H21 8° | 3.9 |
| 4 | C1-O2-C3-C4 -71°; O2-C3-C5-C6 -59°; C3-C5-C6-C7 -179°; C5-C6-C7-N8 -171°; C6-C7-N8-H21 12° | 4.4 |
| 5 | C1-O2-C3-C4 -168°; O2-C3-C5-C6 56°; C3-C5-C6-C7 -173°; C5-C6-C7-N8 177°; C6-C7-N8-H21 -176° | 6.8 |

CS(=O)(=O)[C@]1([C@H](F)CCO)CCCN1C#N

| conformer | shape | ΔE (kJ/mol) |
| --- | --- | --- |
| 1 | C1-S2-C5-C6 -51°; S2-C5-C6-F7 -150°; C5-C6-C8-C9 -164°; C6-C8-C9-O10 68°; C8-C9-O10-H25 -174° | 0.0 |
| 2 | C1-S2-C5-C6 -50°; S2-C5-C6-F7 66°; C5-C6-C8-C9 -179°; C6-C8-C9-O10 -77°; C8-C9-O10-H25 60° | 5.4 |
| 3 | C1-S2-C5-C6 -51°; S2-C5-C6-F7 73°; C5-C6-C8-C9 -178°; C6-C8-C9-O10 -77°; C8-C9-O10-H25 59° | 6.4 |
| 4 | C1-S2-C5-C6 -55°; S2-C5-C6-F7 73°; C5-C6-C8-C9 -70°; C6-C8-C9-O10 75°; C8-C9-O10-H25 30°; hydrogen bond O10-H···O4 2.00 Å | 7.6 |
| 5 | C1-S2-C5-C6 -82°; S2-C5-C6-F7 -177°; C5-C6-C8-C9 174°; C6-C8-C9-O10 60°; C8-C9-O10-H25 -174° | 10.5 |

N=C/C=C\[SiH3]

| conformer | shape | ΔE (kJ/mol) |
| --- | --- | --- |
| 1 | N1-C2-C3-C4 0° | 0.0 |
| 2 | N1-C2-C3-C4 179° | 2.1 |
| 3 | N1-C2-C3-C4 180° | 5.9 |
| 4 | N1-C2-C3-C4 -39° | 14.9 |